**Calculated tautomers (gas phase, 298.15 K, ±0.018 eV)**

{"tautomer_a": "CN(C)CC(O)C=CO", "tautomer_b": "CN(C)CC(O)CC=O", "delta_h_a_to_b_ev": -0.286, "delta_g_a_to_b_ev": -0.322}
{"tautomer_a": "COC(C)C=CO", "tautomer_b": "COC(C)CC=O", "delta_h_a_to_b_ev": -0.210, "delta_g_a_to_b_ev": -0.254}
{"tautomer_a": "COC(C=CO)CCO", "tautomer_b": "COC(CC=O)CCO", "delta_h_a_to_b_ev": -0.155, "delta_g_a_to_b_ev": -0.207}
{"tautomer_a": "COCC(C)C=CO", "tautomer_b": "COCC(C)CC=O", "delta_h_a_to_b_ev": -0.401, "delta_g_a_to_b_ev": -0.390}
{"tautomer_a": "COCC(C=CO)OC", "tautomer_b": "COCC(CC=O)OC", "delta_h_a_to_b_ev": -0.334, "delta_g_a_to_b_ev": -0.302}
{"tautomer_a": "COCC(C=CO)SC", "tautomer_b": "COCC(CC=O)SC", "delta_h_a_to_b_ev": -0.273, "delta_g_a_to_b_ev": -0.307}